Calculated heats of reaction (isolated molecules, 298.15 K, ±0.8 kcal/mol):

reaction	type	heat of reaction (kcal/mol)	ΔG (kcal/mol)	log10 K
C=COC(C=CC(=O)O)c1cccs1 + hydrogen bromide, Br → CC(Br)OC(C=CC(=O)O)c1cccs1	addition of hydrogen bromide to the C=C bond	-19.7	-9.3	6.8
C=COC(C=CC(=O)O)c1cccs1 + 1,3-butadiene, C=CC=C → O=C(O)C=CC(OC1CC=CCC1)c1cccs1	Diels-Alder reaction with 1,3-butadiene	-39.2	-24.7	18.1
C=COC(C=CC(=O)O)c1cccs1 + hydrogen, [H][H] → CCOC(C=CC(=O)O)c1cccs1	hydrogenation of the C=C bond	-28.8	-21.1	15.5
C=COC(C=CC(=O)O)c1cccs1 + nitric acid, O[N+](=O)[O-] → C=COC(C=CC(=O)O)c1cc([N+](=O)[O-])cs1 + water, O	nitration of the aromatic ring with nitric acid	-28.9	-27.1	19.9
C=COC(C=CC(=O)O)c1cccs1 + methylamine, CN → C=COC(C=CC(=O)NC)c1cccs1 + water, O	condensation of the acid with methylamine	-5.3	-4.9	3.6
C=COC(C=CC(=O)O)c1cccs1 + bromine, BrBr → C=COC(c1cccs1)C(Br)C(Br)C(=O)O	addition of bromine to the C=C bond	-21.4	-10.0	7.3
C=COC(C=CC(=O)O)c1cccs1 + hydrogen bromide, Br → C=COC(c1cccs1)C(Br)CC(=O)O	addition of hydrogen bromide to the C=C bond	-16.4	-5.3	3.9
C=COC(C=CC(=O)O)c1cccs1 + methane, C → C=COC(C=CC)c1cccs1 + formic acid, O=CO	exchange of groups with methane	8.9	6.3	-4.6
C=COC(C=CC(=O)OC)CCl + bromine, BrBr → C=COC(CCl)C(Br)C(Br)C(=O)OC	addition of bromine to the C=C bond	-22.5	-10.6	7.7
C=COC(C=CC(=O)OC)CCl + water, O → C=COC(CCl)C(O)CC(=O)OC	addition of water to the C=C bond	-12.9	-1.6	1.2
C=COC(C=CC(=O)OC)CCl → C=COC(=C)C=CC(=O)OC + hydrogen chloride, Cl	loss of hydrogen chloride	7.3	-4.2	3.1
C=COC(C=CC(=O)OC)CCl + chlorine, ClCl → C=COC(Cl)(C=CC(=O)OC)CCl + hydrogen chloride, Cl	chlorination of a saturated carbon	-29.6	-29.5	21.6
C=COC(C=CC(=O)OC)CCl + water, O → C=COC(C=CC(=O)OC)CO + hydrogen chloride, Cl	exchange of chlorine for hydroxyl	5.9	6.2	-4.5
C=COC(C=CC(=O)OC)CCl + chlorine, ClCl → C=COC(C=CC(=O)OCCl)CCl + hydrogen chloride, Cl	chlorination of a saturated carbon	-26.5	-26.4	19.4
C=COC(C=CC(=O)OC)CCl + methane, C → C=CC(=O)OC + C=COC(C)CCl	exchange of groups with methane	3.2	0.5	-0.4
C=COC(C=CC(=O)OC)CCl + bromine, BrBr → COC(=O)C=CC(CCl)OC(Br)CBr	addition of bromine to the C=C bond	-28.7	-17.6	12.9